**Calculated bonds broken and formed (isolated molecules, 298.15 K, bond dissociation enthalpies in kcal/mol, ±0.5 kcal/mol)**

NC(=O)C1CCN=N1 + methane, C -> acetamide, CC(N)=O + C1CN=NC1: ΔH 5.6 kcal/mol
  broken: C-C in NC(=O)C1CCN=N1 74.4, C-H in methane, C 104.7
  formed: C-C in acetamide, CC(N)=O 87.7, C-H in C1CN=NC1 85.8